## Isomers, calculated (isolated molecules, 298.15 K)

### C11H15FN6O2S (±0.3 kcal/mol)

isomer: enthalpy above the lowest of these (kcal/mol)
- CSc1cnc([C@@](O)(c2nnno2)C(C)(C)[C@H](C)F)nn1: 0.4
- CSc1cnc([C@@](O)(c2nnno2)C(C)(C)[C@@H](C)F)nn1: 0.0

### C11H8N4S (±0.3 kcal/mol)

- C(=C/c1nc[nH]n1)/c1ccc2scnc2c1: 5.2
- C(=C\c1nc[nH]n1)/c1ccc2scnc2c1: 0.0

### C9H8ClNO (±0.5 kcal/mol)

- O=C=C(CCCl)c1ccncc1: 8.4
- NCC(=C=O)c1ccc(Cl)cc1: 7.6
- Nc1ccc(C(=C=O)CCl)cc1: 3.0
- N=C(CC=O)c1ccc(Cl)cc1: 0.3
- N=C(C=O)Cc1ccc(Cl)cc1: 0.0